Relaxed molecules: calculated positions (bohr); atoms in the order of the SMILES, hydrogens last

**OCC[C@H](F)Cl**

Positions:
O1 -3.115 -1.002 -0.769
C2 -0.671 -0.815 -1.867
C3 0.750 1.204 -0.433
C4 0.980 0.631 2.349
F5 2.107 2.626 3.539
Cl6 2.865 -2.102 2.892
H7 -4.005 -2.365 -1.560
H8 -0.796 -0.278 -3.856
H9 0.332 -2.614 -1.734
H10 -0.257 2.996 -0.589
H11 2.638 1.443 -1.219
H12 -0.829 0.275 3.242

**Fc1ccc(C/C=C\[SiH3])cc1**

Positions:
F1 0.707 3.067 8.289
C2 0.925 2.143 5.932
C3 -1.134 2.289 4.327
C4 -0.897 1.325 1.898
C5 1.364 0.237 1.076
C6 1.576 -0.792 -1.578
C7 -0.356 -2.806 -2.075
C8 -2.181 -2.764 -3.833
Si9 -2.903 -0.267 -6.193
C10 3.389 0.126 2.752
C11 3.190 1.076 5.197
H12 -2.871 3.135 4.981
H13 -2.494 1.405 0.626
H14 1.382 0.739 -2.941
H15 3.461 -1.592 -1.829
H16 -0.231 -4.429 -0.822
H17 -3.409 -4.408 -3.889
H18 -5.629 0.320 -6.086
H19 -2.316 -1.170 -8.767
H20 -1.472 2.079 -5.723
H21 5.153 -0.714 2.147
H22 4.749 0.997 6.511

**C=C[C@H](C#CC)N/C=C\C#N**

Positions:
C1 -0.866 5.579 -0.106
C2 -1.846 3.718 1.268
C3 -0.628 1.177 1.672
C4 1.825 0.911 0.402
C5 3.803 0.616 -0.694
C6 6.192 0.260 -2.024
N7 -2.416 -0.781 0.906
C8 -2.108 -3.190 1.761
C9 -3.002 -5.296 0.630
C10 -4.265 -5.124 -1.733
N11 -5.272 -4.861 -3.664
H12 -1.852 7.354 -0.313
H13 0.936 5.362 -1.043
H14 -3.656 3.937 2.195
H15 -0.344 0.926 3.705
H16 6.560 1.836 -3.293
H17 6.146 -1.468 -3.138
H18 7.752 0.128 -0.691
H19 -3.054 -0.614 -0.887
H20 -1.119 -3.353 3.542
H21 -2.790 -7.118 1.505